Conformers of CS[C@H](C)CCC1CC1, computed (isolated molecules, atoms numbered as in the SMILES, hydrogens last, ±0.4 kJ/mol):

conformer: shape | energy above the lowest (kJ/mol)
1: C1-S2-C3-C4 70°; S2-C3-C5-C6 -59°; C3-C5-C6-C7 -63°; C5-C6-C7-C8 91° | 0.0
2: C1-S2-C3-C4 -65°; S2-C3-C5-C6 -59°; C3-C5-C6-C7 -56°; C5-C6-C7-C8 -147° | 0.6
3: C1-S2-C3-C4 72°; S2-C3-C5-C6 -56°; C3-C5-C6-C7 -179°; C5-C6-C7-C8 -153° | 0.6
4: C1-S2-C3-C4 -68°; S2-C3-C5-C6 -176°; C3-C5-C6-C7 175°; C5-C6-C7-C8 83° | 1.9
5: C1-S2-C3-C4 -167°; S2-C3-C5-C6 -174°; C3-C5-C6-C7 177°; C5-C6-C7-C8 82° | 2.0